**Cube of single atoms of Br and K, K16Br2, calculated**

Start (Å):
K 2.95 0.08 -0.01
K 6.01 -0.02 0.00
K 6.24 2.64 0.04
K 6.32 5.59 -0.02
K 4.04 6.26 0.02
K 1.03 6.28 -0.06
K -0.08 4.33 0.01
K 0.05 -0.03 4.64
K 4.31 0.07 6.18
K 6.19 0.94 6.39
K 6.14 3.91 6.32
K 5.66 6.26 6.29
K 2.62 6.22 6.20
K -0.01 6.03 6.27
K -0.05 2.85 6.35
Br 6.16 0.04 3.17
K 6.30 6.38 3.20
Br -0.04 6.23 3.25

Relaxed: K16Br2
Energy released: 424 kcal/mol, ±2%

Relaxed positions (Å):
K 1.06 0.87 0.11
K 5.60 0.82 0.03
K 8.18 2.65 2.85
K 7.70 4.61 -1.12
K 3.21 4.84 -0.74
K 1.67 7.88 2.52
K -1.01 4.60 1.52
K -0.26 0.98 4.52
K 3.58 -1.14 3.23
K 6.26 0.46 6.00
K 7.08 4.70 6.74
K 3.52 7.20 6.75
K 3.44 3.55 3.51
K -0.51 5.47 5.75
K 2.77 2.73 7.73
Br 6.65 -0.21 2.91
K 6.15 6.89 2.67
Br -1.27 7.17 3.25

Heated to 2200 K, 1.5 ps at each temperature: K6, K4Br, KBr, K2 and 3 K

---

**Heart of single atoms of Al and O, Al10O10**

Start (Å):
O -0.02 1.97 -0.01
Al 0.88 3.69 0.11
O 2.55 4.74 -0.03
Al 4.36 4.37 -0.03
O 5.84 3.34 0.02
Al 6.25 1.46 -0.11
O 5.57 -0.36 -0.04
Al 4.47 -1.68 -0.03
O 2.98 -3.03 0.04
Al 1.67 -4.29 0.05
O 0.28 -5.97 0.10
Al -1.60 -4.31 0.04
O -3.15 -3.07 -0.10
Al -4.51 -1.85 -0.09
O -5.66 -0.26 0.07
Al -6.18 1.45 -0.06
O -5.81 3.26 0.06
Al -4.30 4.48 -0.12
O -2.49 4.70 -0.04
Al -0.87 3.65 0.02

Relaxed: Al10O10
Energy released: 486 kcal/mol, ±2%

---

**House of single atoms of C, C16**

Start (Å):
C -2.34 0.05 0.03
C -1.28 0.05 0.03
C -0.18 -0.11 -0.05
C 0.93 0.06 0.08
C 2.04 -0.03 -0.05
C 2.29 0.81 0.03
C 2.30 1.95 -0.00
C 2.35 3.03 -0.11
C 1.61 3.91 0.02
C 1.00 4.53 -0.06
C 0.03 5.48 0.07
C -0.84 4.90 0.01
C -1.43 4.03 -0.03
C -2.34 3.35 0.02
C -2.33 2.17 0.05
C -2.37 1.09 0.10

Relaxed: C16
Energy released: 1384 kcal/mol, ±2%

Relaxed positions (Å):
C -2.47 -0.04 0.03
C -1.49 -0.77 0.01
C -0.17 -1.11 -0.02
C 1.04 -0.93 -0.03
C 2.21 -0.23 -0.05
C 2.94 0.75 -0.05
C 3.27 2.07 -0.04
C 3.09 3.28 -0.03
C 2.40 4.45 -0.01
C 1.41 5.18 0.01
C 0.10 5.51 0.03
C -1.11 5.34 0.05
C -2.28 4.64 0.06
C -3.01 3.65 0.07
C -3.34 2.34 0.06
C -3.16 1.13 0.05

---

**Spiral of single atoms of Cl and Na, Na10Cl18**

Start (Å):
Na (-2.84, -0.07, -0.05); Cl (-2.15, -2.77, -0.02); Cl (0.23, -4.05, 0.01); Cl (2.92, -3.40, 0.01); Cl (4.91, -1.62, 0.16); Cl (5.42, 1.10, -0.00); Na (4.60, 3.76, -0.00); Cl (2.72, 5.71, 0.05); Cl (0.10, 6.57, -0.03); Cl (-2.75, 6.47, -0.02); Cl (-5.14, 5.24, -0.04); Na (-6.94, 3.10, -0.07); Cl (-8.02, 0.71, -0.05); Cl (-7.94, -2.19, 0.02); Cl (-7.15, -4.85, -0.04); Na (-5.47, -7.04, 0.11); Na (-3.06, -8.52, -0.00); Cl (-0.35, -9.30, -0.05); Cl (2.38, -9.55, -0.06); Cl (5.12, -8.42, 0.00); Na (7.27, -6.92, 0.07); Cl (9.13, -4.69, -0.03); Na (10.45, -2.38, -0.06); Na (10.69, 0.39, 0.07); Cl (10.46, 3.29, 0.02); Na (9.57, 5.82, 0.05); Na (7.89, 8.10, -0.07); Cl (5.95, 10.11, 0.09)

Relaxed: Na10Cl18
Energy released: 2622 kJ/mol, ±2%

Heated to 2200 K, 1.5 ps at each temperature: Na10Cl10 and 4 Cl2 (chlorine)

---

**Spring of single atoms of C, C25**

Start (Å):
C 2.30 0.05 -0.08
C 1.82 1.41 0.29
C 0.69 2.12 0.56
C -0.74 1.92 0.89
C -2.01 1.21 1.23
C -2.11 -0.15 1.53
C -1.63 -1.45 1.81
C -0.43 -2.14 2.13
C 0.93 -2.00 2.45
C 1.95 -1.09 2.78
C 2.15 0.44 3.05
C 1.57 1.53 3.27
C 0.12 2.09 3.66
C -1.15 1.90 3.97
C -2.05 0.83 4.18
C -2.19 -0.60 4.39
C -1.44 -1.73 4.80
C -0.07 -2.20 5.13
C 1.29 -1.81 5.47
C 2.01 -0.58 5.83
C 2.17 0.84 6.03
C 1.13 1.89 6.29
C -0.16 2.27 6.45
C -1.42 1.62 6.89
C -2.29 0.43 7.19

Relaxed: C25
Energy released: 24.4 eV, ±2%

Relaxed positions (Å):
C (-1.72, 0.94, -11.61); C (-1.58, 0.82, -10.34); C (-1.44, 0.69, -9.05); C (-1.31, 0.57, -7.81); C (-1.17, 0.46, -6.52); C (-1.04, 0.35, -5.28); C (-0.90, 0.25, -3.99); C (-0.77, 0.16, -2.74); C (-0.63, 0.08, -1.45); C (-0.49, 0.02, -0.20); C (-0.34, -0.04, 1.08); C (-0.20, -0.07, 2.33); C (-0.04, -0.09, 3.62); C (0.11, -0.10, 4.87); C (0.27, -0.08, 6.16); C (0.43, -0.05, 7.41); C (0.60, 0.00, 8.69); C (0.76, 0.06, 9.94); C (0.93, 0.14, 11.22); C (1.09, 0.22, 12.47); C (1.25, 0.30, 13.74); C (1.42, 0.40, 15.00); C (1.58, 0.49, 16.27); C (1.74, 0.58, 17.54); C (1.89, 0.68, 18.82)

---

**Tree of single atoms of C, C12**

Start (Å):
C (-0.03, -0.02, -0.04); C (0.04, 1.38, 0.01); C (0.12, 2.82, 0.05); C (0.04, 4.13, -0.02); C (-0.01, 5.60, -0.11); C (-0.13, 7.11, 0.05); C (-3.02, 2.98, -0.01); C (-1.50, 2.59, 0.10); C (1.48, 2.60, 0.05); C (3.05, 2.96, -0.04); C (-2.14, 5.52, -0.05); C (1.97, 5.51, 0.08)

Relaxed: C12
Energy released: 518 kcal/mol, ±2%